Relaxed molecules, calculated positions (Å). Atoms in no particular order

14
C5H7FO
F -0.453 -0.096 2.561
H 1.392 0.337 1.913
C -1.636 0.635 -1.369
C -1.119 0.353 -0.028
H 0.923 -0.136 -1.774
C 0.557 -0.318 1.654
C 1.222 -0.320 -0.749
H 1.558 -1.355 -0.674
H -1.821 0.501 0.781
H 2.084 0.311 -0.529
H 0.886 -1.353 1.761
C 0.127 -0.062 0.242
O -2.774 1.006 -1.569
H -0.948 0.500 -2.219

Bonds of each atom but hydrogen, with their lengths:
F1: C6 1.376
C3: C4 1.465, O13 1.214, H14 1.102
C4: C3 1.465, H9 1.081, C12 1.341
C6: F1 1.376, H2 1.092, H11 1.091, C12 1.498
C7: H5 1.083, H8 1.091, H10 1.091, C12 1.499
C12: C4 1.341, C6 1.498, C7 1.499
O13: C3 1.214

Double bonds: C3=O13, C4=C12

SMILES: C/C(=C\C=O)CF

Atoms in the order of the SMILES: C7, C12, C4, C3, O13, C6, F1


19
C7H11N
H 1.164 -0.829 -1.696
C -0.674 -2.241 -1.317
H -1.295 -2.515 -2.157
C 0.307 -1.110 -1.107
H 1.206 -1.580 0.983
H -0.739 1.714 1.790
H -1.338 -0.069 0.002
C 0.266 2.045 -0.673
C 0.304 1.399 1.628
N 0.540 0.965 0.261
H 0.527 0.586 2.315
H 0.460 1.706 -1.688
H 0.955 2.240 1.860
C -0.251 -0.183 -0.048
H -0.777 2.390 -0.614
H 0.920 2.888 -0.453
C -0.653 -2.605 -0.020
H -1.253 -3.280 0.573
C 0.329 -1.521 0.359

Bonds of each atom but hydrogen, with their lengths:
C2: H3 1.080, C4 1.512, C17 1.347
C4: H1 1.077, C2 1.512, C14 1.514, C19 1.523
C8: N10 1.454, H12 1.088, H15 1.100, H16 1.089
C9: H6 1.102, N10 1.454, H11 1.088, H13 1.089
N10: C8 1.454, C9 1.454, C14 1.428
C14: C4 1.514, H7 1.094, N10 1.428, C19 1.514
C17: C2 1.347, H18 1.080, C19 1.511
C19: C4 1.523, H5 1.078, C14 1.514, C17 1.511

Double bond: C2=C17

SMILES: CN(C)[C@@H]1[C@H]2C=C[C@H]21

Atoms in the order of the SMILES: C9, N10, C8, C14, C19, C17, C2, C4